Calculated reaction enthalpies from bond strengths (isolated molecules, 298.15 K, bond dissociation enthalpies in kcal/mol, ±0.5 kcal/mol):

CCNC(=O)NCC + [H][H] → CCNC(N)=O + CC: ΔH -14.7 kcal/mol
  broken: N-C in CCNC(=O)NCC 89.4, H-H in [H][H] 104.1
  formed: N-H in CCNC(N)=O 107.2, C-H in CC 101.0

C=COCCC + Cl → C=CCl + CCCO: ΔH 4.9 kcal/mol
  broken: C-O in C=COCCC 101.1, Cl-H in Cl 103.0
  formed: C-Cl in C=CCl 94.6, O-H in CCCO 104.6

CCc1cnco1 + S → Sc1cnco1 + CC: ΔH 7.6 kcal/mol
  broken: C-C in CCc1cnco1 113.5, S-H in S 90.9
  formed: C-S in Sc1cnco1 95.8, C-H in CC 101.0

C=CCNC(=O)NCO + [H][H] → CNC(=O)NCO + C=C: ΔH -6.2 kcal/mol
  broken: C-C in C=CCNC(=O)NCO 94.2, H-H in [H][H] 104.1
  formed: C-H in CNC(=O)NCO 94.0, C-H in C=C 110.5